Computed vibrations (gas phase, harmonic)

C[S@](=O)c1ccnc(-c2ccco2)n1, C9H8N2O2S:

Frequencies (harmonic, cm-1): 47, 54, 91, 107, 131, 194, 224, 247, 263, 295, 351, 380, 433, 460, 505, 607, 614, 684, 698, 700, 764, 784, 810, 849, 870, 897, 900, 939, 957, 980, 1000, 1010, 1028, 1087, 1102, 1118, 1139, 1184, 1205, 1236, 1260, 1325, 1345, 1401, 1426, 1459, 1466, 1470, 1532, 1588, 1606, 1635, 3048, 3159, 3166, 3180, 3227, 3264, 3281, 3292
Zero-point energy: 4.344 eV
Entropy at 298.15 K (vibrations below 60 cm^-1 counted as 60): 462.0 J/(mol K)
Rotational constants (GHz): 1.442, 0.352, 0.291

C[S@](=O)c1ccnc(C(C)(C)C)n1, C9H14N2OS:

Frequencies (harmonic, cm-1): 25, 50, 112, 125, 132, 218, 222, 235, 250, 274, 276, 289, 304, 340, 348, 371, 376, 447, 479, 511, 561, 663, 689, 704, 788, 826, 874, 885, 954, 955, 960, 968, 979, 1004, 1011, 1048, 1053, 1092, 1120, 1175, 1212, 1220, 1247, 1267, 1323, 1337, 1394, 1401, 1407, 1432, 1454, 1459, 1470, 1483, 1490, 1496, 1506, 1508, 1531, 1591, 1611, 3032, 3034, 3041, 3048, 3105, 3107, 3117, 3126, 3129, 3134, 3160, 3167, 3174, 3226
Zero-point energy: 6.021 eV
Entropy at 298.15 K (vibrations below 60 cm^-1 counted as 60): 482.4 J/(mol K)
Rotational constants (GHz): 1.402, 0.432, 0.369

C[S@](=O)c1ccnc(O)n1, C5H6N2O2S:

Frequencies (harmonic, cm-1): 60, 120, 164, 198, 225, 267, 308, 355, 430, 462, 510, 554, 600, 669, 692, 716, 812, 864, 935, 960, 981, 1007, 1011, 1084, 1125, 1187, 1213, 1272, 1325, 1371, 1458, 1469, 1471, 1484, 1615, 1627, 3049, 3161, 3169, 3188, 3234, 3799
Zero-point energy: 3.112 eV
Entropy at 298.15 K (vibrations below 60 cm^-1 counted as 60): 396.1 J/(mol K)
Rotational constants (GHz): 2.478, 0.799, 0.643